**Electron affinities of radicals, computed (gas phase, 298.15 K, machine-learned potential, ±1.9 kJ/mol)**

radical          anion             electron affinity (kJ/mol)
CCCC[CH]C(=O)OC  CCCC[CH-]C(=O)OC  154
CCC[CH]C=O       CCC[CH-]C=O       170